## Computed electron affinities of radicals (isolated molecules, 298.15 K, from a machine-learned potential, ±0.4 kcal/mol)

radical: anion | electron affinity (kcal/mol)
CC(=O)[CH]C=C=O: CC(=O)[CH-]C=C=O | 38.3
[CH2]C(=O)C=C=O: [CH2-]C(=O)C=C=O | 47.1
[CH2]C(=O)CC=C=O: [CH2-]C(=O)CC=C=O | 49.8